# Calculated conformers of O=S(=O)(c1ccccc1)[C@H]1CCC[C@H]2CC[C@@H]21 (gas phase, atoms numbered as in the SMILES, hydrogens last, from a machine-learned potential, ±0.4 kJ/mol)

conformer: shape, relative energy (kJ/mol)
1: O1-S2-C4-C5 -12°; O1-S2-C10-C11 -67°; S2 on C10 equatorial; C15 on C14 equatorial; C16 on C17 equatorial, 0.00
2: O1-S2-C4-C5 -24°; O1-S2-C10-C11 49°; S2 on C10 equatorial; C15 on C14 equatorial; C16 on C17 equatorial, 1.26
3: O1-S2-C4-C5 -22°; O1-S2-C10-C11 51°; S2 on C10 equatorial; C15 on C14 equatorial; C16 on C17 equatorial, 1.26
4: O1-S2-C4-C5 16°; O1-S2-C10-C11 -53°; S2 on C10 equatorial; C15 on C14 equatorial; C16 on C17 equatorial, 1.85